**Heats of reaction, calculated (isolated molecules, 298.15 K, from a machine-learned potential, ±0.02 eV)**

{"reaction": "CC(C)C(C)CCl + Br -> CC(C)C(C)CBr + Cl", "type": "reverse of the exchange of bromine for chlorine", "delta_h_ev": -0.101, "delta_g_ev": -0.097}
{"reaction": "CBr + CC(C)C(C)C -> CC(C)C(C)CBr + C", "type": "reverse of the exchange of groups with methane", "delta_h_ev": -0.219, "delta_g_ev": -0.168}
{"reaction": "C=C(C)C(C)C + Br -> CC(C)C(C)CBr", "type": "reverse of the loss of hydrogen bromide", "delta_h_ev": -0.656, "delta_g_ev": -0.175}
{"reaction": "CC(C)C(C)C(Cl)Br + Cl -> CC(C)C(C)CBr + ClCl", "type": "reverse of the chlorination of a saturated carbon", "delta_h_ev": 1.151, "delta_g_ev": 1.121}
{"reaction": "CC(C)C(C)(Cl)CC#N + Cl -> CC(C)C(C)CC#N + ClCl", "type": "reverse of the chlorination of a saturated carbon", "delta_h_ev": 1.377, "delta_g_ev": 1.334}
{"reaction": "CC(C)C(CCl)CC#N + Cl -> CC(C)C(C)CC#N + ClCl", "type": "reverse of the chlorination of a saturated carbon", "delta_h_ev": 1.226, "delta_g_ev": 1.199}
{"reaction": "C#N + CCC(C)C(C)C -> CC(C)C(C)CC#N + C", "type": "reverse of the exchange of groups with methane", "delta_h_ev": -0.515, "delta_g_ev": -0.500}
{"reaction": "CC(C)C(C)CC(N)=O -> CC(C)C(C)CC#N + O", "type": "reverse of the addition of water to the C≡N bond", "delta_h_ev": 0.688, "delta_g_ev": 0.213}
{"reaction": "CC(C)C(C)(Cl)CC(F)(F)F + Cl -> CC(C)C(C)CC(F)(F)F + ClCl", "type": "reverse of the chlorination of a saturated carbon", "delta_h_ev": 1.323, "delta_g_ev": 1.257}
{"reaction": "CC(C)C(C)C(Cl)C(F)(F)F + Cl -> CC(C)C(C)CC(F)(F)F + ClCl", "type": "reverse of the chlorination of a saturated carbon", "delta_h_ev": 1.099, "delta_g_ev": 1.062}
{"reaction": "CC(C)CC(F)(F)F + CCC -> CC(C)C(C)CC(F)(F)F + C", "type": "reverse of the exchange of groups with methane", "delta_h_ev": -0.107, "delta_g_ev": -0.023}